Calculated bond strengths (gas phase, 298.15 K, machine-learned potential, ±2 kJ/mol)

CC(C)(C)CC(=O)NCC1CC1:

| bond | radicals formed | bond dissociation enthalpy (kJ/mol) |
| --- | --- | --- |
| C-H | CC(C)(C)CC(=O)NCC1[CH]C1 + hydrogen atom ([H]) | 456 |
| N-H | CC(C)(C)CC(=O)[N]CC1CC1 + hydrogen atom ([H]) | 453 |
| C-H | CC(C)(C)CC(=O)NC[C]1CC1 + hydrogen atom ([H]) | 446 |
| C-H | [CH2]C(C)(C)CC(=O)NCC1CC1 + hydrogen atom ([H]) | 429 |
| C-N | CC(C)(C)C[C]=O + [NH]CC1CC1 | 404 |
| C-H | CC(C)(C)[CH]C(=O)NCC1CC1 + hydrogen atom ([H]) | 400 |
| C-N | CC(C)(C)CC([NH])=O + [CH2]C1CC1 | 393 |
| C-C | [CH2]NC(=O)CC(C)(C)C + [CH]1CC1 | 388 |
| C-H | CC(C)(C)CC(=O)N[CH]C1CC1 + hydrogen atom ([H]) | 388 |
| C-C | [CH2]C(C)(C)C + O=[C]NCC1CC1 | 369 |
| C-C | methyl radical ([CH3]) + C[C](C)CC(=O)NCC1CC1 | 363 |
| C-C | tert-butyl radical (C[C](C)C) + [CH2]C(=O)NCC1CC1 | 351 |

[C-]#[N+]CC(F)F:

| bond | radicals formed | bond dissociation enthalpy (kJ/mol) |
| --- | --- | --- |
| C-F | [C-]#[N+]C[CH]F + fluorine atom ([F]) | 505 |
| C-H | [C-]#[N+]C[C](F)F + hydrogen atom ([H]) | 430 |
| C-H | [C-]#[N+][CH]C(F)F + hydrogen atom ([H]) | 402 |
| C-C | [C-]#[N+][CH2] + F[CH]F | 362 |

CC(C)c1ccnc(Br)n1:

| bond | radicals formed | bond dissociation enthalpy (kJ/mol) |
| --- | --- | --- |
| C-H | CC(C)c1[c]cnc(Br)n1 + hydrogen atom ([H]) | 481 |
| C-H | CC(C)c1c[c]nc(Br)n1 + hydrogen atom ([H]) | 449 |
| C-H | [CH2]C(C)c1ccnc(Br)n1 + hydrogen atom ([H]) | 428 |
| C-C | isopropyl radical (C[CH]C) + Brc1n[c]ccn1 | 417 |
| C-H | C[C](C)c1ccnc(Br)n1 + hydrogen atom ([H]) | 361 |
| C-Br | CC(C)c1ccn[c]n1 + bromine atom ([Br]) | 326 |
| C-C | methyl radical ([CH3]) + C[CH]c1ccnc(Br)n1 | 324 |

CC(=O)NN1CCOC(Cc2ccccc2)C1:

| bond | radicals formed | bond dissociation enthalpy (kJ/mol) |
| --- | --- | --- |
| C-H | CC(=O)NN1CCOC(Cc2cc[c]cc2)C1 + hydrogen atom ([H]) | 473 |
| C-H | CC(=O)NN1CCOC(Cc2c[c]ccc2)C1 + hydrogen atom ([H]) | 471 |
| C-H | CC(=O)NN1CCOC(Cc2[c]cccc2)C1 + hydrogen atom ([H]) | 470 |
| C-C | [CH2]C1CN(NC(C)=O)CCO1 + phenyl radical ([c]1ccccc1) | 434 |
| C-H | [CH2]C(=O)NN1CCOC(Cc2ccccc2)C1 + hydrogen atom ([H]) | 411 |
| C-H | CC(=O)NN1C[CH]OC(Cc2ccccc2)C1 + hydrogen atom ([H]) | 406 |
| C-H | CC(=O)NN1CCO[C](Cc2ccccc2)C1 + hydrogen atom ([H]) | 401 |
| C-H | CC(=O)NN1[CH]C(Cc2ccccc2)OCC1 + hydrogen atom ([H]) | 398 |
| C-H | CC(=O)NN1[CH]COC(Cc2ccccc2)C1 + hydrogen atom ([H]) | 398 |
| C-H | CC(=O)NN1CCOC([CH]c2ccccc2)C1 + hydrogen atom ([H]) | 382 |
| C-C | methyl radical ([CH3]) + O=[C]NN1CCOC(Cc2ccccc2)C1 | 367 |
| N-H | CC(=O)[N]N1CCOC(Cc2ccccc2)C1 + hydrogen atom ([H]) | 352 |
| C-C | CC(=O)NN1C[CH]OCC1 + benzyl radical ([CH2]c1ccccc1) | 327 |
| C-N | acetyl radical (C[C]=O) + [NH]N1CCOC(Cc2ccccc2)C1 | 316 |
| N-N | CC([NH])=O + c1ccc(CC2C[N]CCO2)cc1 | 299 |

COc1ccc(CC(=O)OP(=O)(O)O)cc1:

| bond | radicals formed | bond dissociation enthalpy (kJ/mol) |
| --- | --- | --- |
| O-P | COc1ccc(CC(=O)O[P](=O)O)cc1 + hydroxyl radical ([OH]) | 514 |
| O-H | COc1ccc(CC(=O)OP([O])(=O)O)cc1 + hydrogen atom ([H]) | 484 |
| C-H | COc1c[c]c(CC(=O)OP(=O)(O)O)cc1 + hydrogen atom ([H]) | 472 |
| C-H | COc1[c]cc(CC(=O)OP(=O)(O)O)cc1 + hydrogen atom ([H]) | 470 |
| O-P | COc1ccc(CC([O])=O)cc1 + O=[P](O)O | 460 |
| C-O | methoxy radical (C[O]) + O=C(Cc1cc[c]cc1)OP(=O)(O)O | 426 |
| C-O | COc1ccc(C[C]=O)cc1 + [O]P(=O)(O)O | 424 |
| C-C | COc1cc[c]cc1 + [CH2]C(=O)OP(=O)(O)O | 415 |
| C-H | [CH2]Oc1ccc(CC(=O)OP(=O)(O)O)cc1 + hydrogen atom ([H]) | 409 |
| C-C | [CH2]c1ccc(OC)cc1 + O=[C]OP(=O)(O)O | 348 |
| C-H | COc1ccc([CH]C(=O)OP(=O)(O)O)cc1 + hydrogen atom ([H]) | 341 |
| C-O | methyl radical ([CH3]) + [O]c1ccc(CC(=O)OP(=O)(O)O)cc1 | 275 |

COCC(O)CC(C)(C)C:

| bond | radicals formed | bond dissociation enthalpy (kJ/mol) |
| --- | --- | --- |
| O-H | COCC([O])CC(C)(C)C + hydrogen atom ([H]) | 444 |
| C-H | [CH2]C(C)(C)CC(O)COC + hydrogen atom ([H]) | 429 |
| C-H | COCC(O)[CH]C(C)(C)C + hydrogen atom ([H]) | 417 |
| C-H | CO[CH]C(O)CC(C)(C)C + hydrogen atom ([H]) | 406 |
| C-H | [CH2]OCC(O)CC(C)(C)C + hydrogen atom ([H]) | 404 |
| C-O | COC[CH]CC(C)(C)C + hydroxyl radical ([OH]) | 403 |
| C-H | COC[C](O)CC(C)(C)C + hydrogen atom ([H]) | 389 |
| C-O | methoxy radical (C[O]) + [CH2]C(O)CC(C)(C)C | 369 |
| C-C | COCC(O)C[C](C)C + methyl radical ([CH3]) | 361 |
| C-C | [CH2]C(O)COC + tert-butyl radical (C[C](C)C) | 360 |
| C-C | COC[CH]O + [CH2]C(C)(C)C | 359 |
| C-C | [CH2]OC + CC(C)(C)C[CH]O | 352 |
| C-O | methyl radical ([CH3]) + CC(C)(C)CC(O)C[O] | 351 |

C#CCOC(=O)c1cccc(C(F)(F)F)c1:

| bond | radicals formed | bond dissociation enthalpy (kJ/mol) |
| --- | --- | --- |
| C-H | [C]#CCOC(=O)c1cccc(C(F)(F)F)c1 + hydrogen atom ([H]) | 560 |
| C-C | [C]#C + [CH2]OC(=O)c1cccc(C(F)(F)F)c1 | 506 |
| C-F | C#CCOC(=O)c1cccc([C](F)F)c1 + fluorine atom ([F]) | 499 |
| C-H | C#CCOC(=O)c1[c]c(C(F)(F)F)ccc1 + hydrogen atom ([H]) | 483 |
| C-H | C#CCOC(=O)c1[c]ccc(C(F)(F)F)c1 + hydrogen atom ([H]) | 479 |
| C-H | C#CCOC(=O)c1cc[c]c(C(F)(F)F)c1 + hydrogen atom ([H]) | 478 |
| C-H | C#CCOC(=O)c1c[c]cc(C(F)(F)F)c1 + hydrogen atom ([H]) | 476 |
| C-C | C#CCOC(=O)c1c[c]ccc1 + F[C](F)F | 460 |
| C-C | C#CCO[C]=O + FC(F)(F)c1c[c]ccc1 | 452 |
| C-O | C#CC[O] + O=[C]c1cccc(C(F)(F)F)c1 | 423 |
| C-H | C#C[CH]OC(=O)c1cccc(C(F)(F)F)c1 + hydrogen atom ([H]) | 366 |
| C-O | C#C[CH2] + [O]C(=O)c1cccc(C(F)(F)F)c1 | 316 |

NCC(CN)NC(=O)c1ccccc1:

| bond | radicals formed | bond dissociation enthalpy (kJ/mol) |
| --- | --- | --- |
| C-H | NCC(CN)NC(=O)c1cc[c]cc1 + hydrogen atom ([H]) | 472 |
| C-H | NCC(CN)NC(=O)c1c[c]ccc1 + hydrogen atom ([H]) | 472 |
| C-H | NCC(CN)NC(=O)c1[c]cccc1 + hydrogen atom ([H]) | 465 |
| N-H | NCC(CN)[N]C(=O)c1ccccc1 + hydrogen atom ([H]) | 452 |
| C-C | NCC(CN)N[C]=O + phenyl radical ([c]1ccccc1) | 423 |
| N-H | [NH]CC(CN)NC(=O)c1ccccc1 + hydrogen atom ([H]) | 423 |
| C-N | [NH]C(CN)CN + O=[C]c1ccccc1 | 417 |
| C-N | NC[CH]CN + [NH]C(=O)c1ccccc1 | 416 |
| C-H | N[CH]C(CN)NC(=O)c1ccccc1 + hydrogen atom ([H]) | 394 |
| C-H | NC[C](CN)NC(=O)c1ccccc1 + hydrogen atom ([H]) | 391 |
| C-N | amino radical ([NH2]) + [CH2]C(CN)NC(=O)c1ccccc1 | 369 |
| C-C | [CH2]N + NC[CH]NC(=O)c1ccccc1 | 323 |